Calculated reaction energies (isolated molecules, 298.15 K, ±0.7 kcal/mol):

| reaction | type | ΔH (kcal/mol) | ΔG (kcal/mol) | log10 K |
| --- | --- | --- | --- | --- |
| C=CC(=C)Cc1ccccc1 + ClCl → C=CC(=C)Cc1cccc(Cl)c1 + Cl | chlorination of the aromatic ring | -29.6 | -28.9 | 21.2 |
| C=CC(=C)Cc1ccccc1 + [H][H] → C=C(CC)Cc1ccccc1 | hydrogenation of the C=C bond | -27.1 | -18.7 | 13.7 |
| C=CC(=C)Cc1ccccc1 + C=C → C1=C(Cc2ccccc2)CCCC1 | Diels-Alder reaction with ethylene | -41.0 | -27.3 | 20.0 |
| C=CC(=C)Cc1ccccc1 + O[N+](=O)[O-] → C=CC(=C)Cc1cccc([N+](=O)[O-])c1 + O | nitration of the aromatic ring with nitric acid | -30.8 | -29.1 | 21.3 |
| C=CC(=C)Cc1ccccc1 + O → C=C(Cc1ccccc1)C(C)O | addition of water to the C=C bond | -8.0 | 3.3 | -2.4 |
| C=CC(=C)Cc1ccccc1 + C → C=CC + C=CCc1ccccc1 | exchange of groups with methane | 8.9 | 6.4 | -4.7 |
| C=CC(=C)Cc1ccccc1 + C=CC=C → C=CC1(Cc2ccccc2)CC=CCC1 | Diels-Alder reaction with 1,3-butadiene | -35.1 | -19.7 | 14.4 |
| C=CC(=C)Cc1ccccc1 + Br → C=CC(CBr)Cc1ccccc1 | addition of hydrogen bromide to the C=C bond | -12.9 | -2.1 | 1.5 |